Bond lengths and angles (calculated, isolated molecules, atoms numbered as in the SMILES, hydrogens last):

C[S@](=O)C1=C[C@H]1C1CC1:

{"bond": "C1-S2", "length_angstrom": 1.801}
{"bond": "S2=O3", "length_angstrom": 1.474}
{"bond": "S2-C4", "length_angstrom": 1.748}
{"bond": "C4=C5", "length_angstrom": 1.297}
{"bond": "C5-C6", "length_angstrom": 1.508}
{"bond": "C6-C7", "length_angstrom": 1.497}
{"bond": "C7-C8", "length_angstrom": 1.506}
{"bond": "C8-C9", "length_angstrom": 1.504}
{"bond": "C6-C4", "length_angstrom": 1.508}
{"bond": "C9-C7", "length_angstrom": 1.498}

{"angle": "C1-S2-O3", "value_degrees": 107.4}
{"angle": "C1-S2-C4", "value_degrees": 94.8}
{"angle": "O3-S2-C4", "value_degrees": 109.0}
{"angle": "S2-C4-C5", "value_degrees": 147.6}
{"angle": "S2-C4-C6", "value_degrees": 147.0}
{"angle": "C5-C4-C6", "value_degrees": 64.5}
{"angle": "C4-C5-C6", "value_degrees": 64.5}
{"angle": "C5-C6-C7", "value_degrees": 121.9}
{"angle": "C5-C6-C4", "value_degrees": 50.9}
{"angle": "C7-C6-C4", "value_degrees": 121.5}
{"angle": "C6-C7-C8", "value_degrees": 119.3}
{"angle": "C6-C7-C9", "value_degrees": 120.3}
{"angle": "C8-C7-C9", "value_degrees": 60.1}
{"angle": "C7-C8-C9", "value_degrees": 59.7}

C[S@](=O)C1=C[C@@H]1C1CC1:

{"bond": "C1-S2", "length_angstrom": 1.797}
{"bond": "S2=O3", "length_angstrom": 1.479}
{"bond": "S2-C4", "length_angstrom": 1.758}
{"bond": "C4=C5", "length_angstrom": 1.297}
{"bond": "C5-C6", "length_angstrom": 1.513}
{"bond": "C6-C7", "length_angstrom": 1.495}
{"bond": "C7-C8", "length_angstrom": 1.499}
{"bond": "C8-C9", "length_angstrom": 1.502}
{"bond": "C6-C4", "length_angstrom": 1.508}
{"bond": "C9-C7", "length_angstrom": 1.506}

{"angle": "C1-S2-O3", "value_degrees": 106.5}
{"angle": "C1-S2-C4", "value_degrees": 94.4}
{"angle": "O3-S2-C4", "value_degrees": 107.2}
{"angle": "S2-C4-C5", "value_degrees": 148.7}
{"angle": "S2-C4-C6", "value_degrees": 146.3}
{"angle": "C5-C4-C6", "value_degrees": 64.8}
{"angle": "C4-C5-C6", "value_degrees": 64.4}
{"angle": "C5-C6-C7", "value_degrees": 121.8}
{"angle": "C5-C6-C4", "value_degrees": 50.9}
{"angle": "C7-C6-C4", "value_degrees": 121.5}
{"angle": "C6-C7-C8", "value_degrees": 120.9}
{"angle": "C6-C7-C9", "value_degrees": 119.9}
{"angle": "C8-C7-C9", "value_degrees": 60.0}
{"angle": "C7-C8-C9", "value_degrees": 60.2}

C[S@](=O)C1=C[C@H]1F:

{"bond": "C1-S2", "length_angstrom": 1.800}
{"bond": "S2=O3", "length_angstrom": 1.473}
{"bond": "S2-C4", "length_angstrom": 1.756}
{"bond": "C4=C5", "length_angstrom": 1.307}
{"bond": "C5-C6", "length_angstrom": 1.467}
{"bond": "C6-F7", "length_angstrom": 1.381}
{"bond": "C6-C4", "length_angstrom": 1.471}

{"angle": "C1-S2-O3", "value_degrees": 107.5}
{"angle": "C1-S2-C4", "value_degrees": 94.6}
{"angle": "O3-S2-C4", "value_degrees": 108.1}
{"angle": "S2-C4-C5", "value_degrees": 146.2}
{"angle": "S2-C4-C6", "value_degrees": 149.7}
{"angle": "C5-C4-C6", "value_degrees": 63.4}
{"angle": "C4-C5-C6", "value_degrees": 63.8}
{"angle": "C5-C6-F7", "value_degrees": 118.3}
{"angle": "C5-C6-C4", "value_degrees": 52.8}
{"angle": "F7-C6-C4", "value_degrees": 118.4}

C[S@](=O)C1=C[C@@H]1F:

{"bond": "C1-S2", "length_angstrom": 1.801}
{"bond": "S2=O3", "length_angstrom": 1.472}
{"bond": "S2-C4", "length_angstrom": 1.755}
{"bond": "C4=C5", "length_angstrom": 1.307}
{"bond": "C5-C6", "length_angstrom": 1.466}
{"bond": "C6-F7", "length_angstrom": 1.386}
{"bond": "C6-C4", "length_angstrom": 1.468}

{"angle": "C1-S2-O3", "value_degrees": 107.9}
{"angle": "C1-S2-C4", "value_degrees": 93.6}
{"angle": "O3-S2-C4", "value_degrees": 108.7}
{"angle": "S2-C4-C5", "value_degrees": 148.4}
{"angle": "S2-C4-C6", "value_degrees": 148.2}
{"angle": "C5-C4-C6", "value_degrees": 63.4}
{"angle": "C4-C5-C6", "value_degrees": 63.6}
{"angle": "C5-C6-F7", "value_degrees": 118.6}
{"angle": "C5-C6-C4", "value_degrees": 52.9}
{"angle": "F7-C6-C4", "value_degrees": 117.5}

C[S@](=O)[C@H]1C=C1C(=O)O:

{"bond": "C1-S2", "length_angstrom": 1.787}
{"bond": "S2=O3", "length_angstrom": 1.501}
{"bond": "S2-C4", "length_angstrom": 1.820}
{"bond": "C4-C5", "length_angstrom": 1.491}
{"bond": "C5=C6", "length_angstrom": 1.295}
{"bond": "C6-C7", "length_angstrom": 1.485}
{"bond": "C7=O8", "length_angstrom": 1.200}
{"bond": "C7-O9", "length_angstrom": 1.324}
{"bond": "C6-C4", "length_angstrom": 1.498}

{"angle": "C1-S2-O3", "value_degrees": 104.9}
{"angle": "C1-S2-C4", "value_degrees": 98.4}
{"angle": "O3-S2-C4", "value_degrees": 104.5}
{"angle": "S2-C4-C5", "value_degrees": 121.3}
{"angle": "S2-C4-C6", "value_degrees": 114.3}
{"angle": "C5-C4-C6", "value_degrees": 51.3}
{"angle": "C4-C5-C6", "value_degrees": 64.6}
{"angle": "C5-C6-C7", "value_degrees": 151.9}
{"angle": "C5-C6-C4", "value_degrees": 64.0}
{"angle": "C7-C6-C4", "value_degrees": 144.0}
{"angle": "C6-C7-O8", "value_degrees": 121.7}
{"angle": "C6-C7-O9", "value_degrees": 114.2}
{"angle": "O8-C7-O9", "value_degrees": 124.1}

C[S@](=O)[C@H]1C=C1C(C)(C)C:

{"bond": "C1-S2", "length_angstrom": 1.797}
{"bond": "S2=O3", "length_angstrom": 1.485}
{"bond": "S2-C4", "length_angstrom": 1.815}
{"bond": "C4-C5", "length_angstrom": 1.492}
{"bond": "C5=C6", "length_angstrom": 1.298}
{"bond": "C6-C7", "length_angstrom": 1.483}
{"bond": "C7-C8", "length_angstrom": 1.530}
{"bond": "C7-C9", "length_angstrom": 1.531}
{"bond": "C7-C10", "length_angstrom": 1.526}
{"bond": "C6-C4", "length_angstrom": 1.491}

{"angle": "C1-S2-O3", "value_degrees": 106.6}
{"angle": "C1-S2-C4", "value_degrees": 95.8}
{"angle": "O3-S2-C4", "value_degrees": 105.9}
{"angle": "S2-C4-C5", "value_degrees": 118.8}
{"angle": "S2-C4-C6", "value_degrees": 117.2}
{"angle": "C5-C4-C6", "value_degrees": 51.6}
{"angle": "C4-C5-C6", "value_degrees": 64.2}
{"angle": "C5-C6-C7", "value_degrees": 152.3}
{"angle": "C5-C6-C4", "value_degrees": 64.3}
{"angle": "C7-C6-C4", "value_degrees": 143.5}
{"angle": "C6-C7-C8", "value_degrees": 108.6}
{"angle": "C6-C7-C9", "value_degrees": 108.5}
{"angle": "C6-C7-C10", "value_degrees": 109.2}
{"angle": "C8-C7-C9", "value_degrees": 109.7}